# Conformers of C=C(CC#N)CO/C=C/NC(C)=O, calculated (isolated molecules, atoms numbered as in the SMILES, hydrogens last, ±0.004 eV)

conformer,shape,ΔE (eV)
1,C1-C2-C3-C4 2°; C1-C2-C6-O7 138°; C2-C6-O7-C8 -73°; C6-O7-C8-C9 0°; C8-C9-N10-C11 -179°,0.000
2,C1-C2-C3-C4 -124°; C1-C2-C6-O7 -130°; C2-C6-O7-C8 -178°; C6-O7-C8-C9 -2°; C8-C9-N10-C11 175°,0.006
3,C1-C2-C3-C4 -125°; C1-C2-C6-O7 -130°; C2-C6-O7-C8 -176°; C6-O7-C8-C9 -3°; C8-C9-N10-C11 176°,0.006
4,C1-C2-C3-C4 -121°; C1-C2-C6-O7 -137°; C2-C6-O7-C8 72°; C6-O7-C8-C9 0°; C8-C9-N10-C11 176°,0.014
5,C1-C2-C3-C4 -6°; C1-C2-C6-O7 -11°; C2-C6-O7-C8 -81°; C6-O7-C8-C9 7°; C8-C9-N10-C11 177°,0.059